Electron affinities of radicals, computed (gas phase, 298.15 K, machine-learned potential, ±0.6 kcal/mol):

radical: anion; electron affinity (kcal/mol)
[CH2]S(=O)(=O)c1ccc2c(C(N)=O)c[nH]c2c1: [CH2-]S(=O)(=O)c1ccc2c(C(N)=O)c[nH]c2c1; 57.2
CS(=O)(=O)c1ccc2c(C([NH])=O)c[nH]c2c1: CS(=O)(=O)c1ccc2c(C([NH-])=O)c[nH]c2c1; 74.9
CS(=O)(=O)c1ccc2c(c1)[N]C=C2C(N)=O: CS(=O)(=O)c1ccc2c(C(N)=O)c[n-]c2c1; 82.7